# Isomers (calculated, isolated molecules, 298.15 K)

## C19H30N2 (±0.013 eV)

isomer,enthalpy above the lowest of these (eV)
c1cnn(CC[C@@H]2CC[C@@H]3CCC[C@H]4CCCC[C@]43C2)c1,0.053
c1cnn(CC[C@@H]2CC[C@@H]3CCC[C@@H]4CCCC[C@]43C2)c1,0.000
c1cnn(CC[C@@H]2CC[C@H]3CCC[C@@H]4CCCC[C@@]43C2)c1,0.124
c1cnn(CC[C@@H]2CC[C@@H]3CCC[C@H]4CCCC[C@@]43C2)c1,0.650

## C6H6BClO2 (±0.02 eV)

isomer,enthalpy above the lowest of these (eV)
OB(O)c1cccc(Cl)c1,0.007
OB(O)c1ccc(Cl)cc1,0.000

## C8H11N (±0.018 eV)

isomer,enthalpy above the lowest of these (eV)
C=C/N=C/C=C/C1CC1,0.940
C#CC/N=C/C=C/CC,1.486
C#CC/C=C\NCC=C,1.771
C#CCN(C)/C=C/C=C,1.817
C#C/C=C/N(C)CC=C,1.804
C=CC/C=C/CCC#N,0.000
CC#C/C=C/C=N/CC,1.088
C=CCN/C=C\C#CC,1.360
N#CC/C=C/CC1CC1,0.295
N#CCC/C=C\C1CC1,0.261
C#CC[C@@H](C=C)NC=C,1.696
N#CC/C=C/C1CCC1,0.186

## C13H11F3N2O3S (±0.04 eV)

isomer,enthalpy above the lowest of these (eV)
O=C(Cc1c(CCO)cncc1OC(F)(F)F)c1cnsc1,1.083
O=S(=O)(N[C@@]1(C(F)(F)F)CCc2cnoc21)c1ccccc1,2.508
COC(=O)N(C)c1cc2c(S)cccc2nc1OC(F)(F)F,0.000

## C9H15F2N (±0.01 eV)

isomer,enthalpy above the lowest of these (eV)
CN(C)[C@@H]1CCC=C[C@@H]1C(F)F,0.103
CN(C)[C@@H]1CCC=C[C@H]1C(F)F,0.000

## C6H4N2O2 (±0.02 eV)

isomer,enthalpy above the lowest of these (eV)
C#Cc1nc(C(=O)O)c[nH]1,0.000
CC(=O)c1cc(C#N)no1,0.899

## C3H7NO2Si (±0.007 eV)

isomer,enthalpy above the lowest of these (eV)
C/C(=C/[SiH3])[N+](=O)[O-],0.000
C/C(=C\[SiH3])[N+](=O)[O-],0.085

## C14H22F3NO4 (±0.014 eV)

isomer,enthalpy above the lowest of these (eV)
COC(=O)[C@@H]1C[C@@H]([C@@](C)(C(F)F)[C@@H]2CC[C@H](N)[C@H](F)O2)CO1,0.169
COC(=O)[C@@H]1C[C@@H]([C@@](C)(C(F)F)[C@@H]2CC[C@H](N)[C@@H](F)O2)CO1,0.009
COC(=O)[C@@H]1C[C@@H]([C@@](C)(C(F)F)[C@H]2CC[C@H](N)[C@@H](F)O2)CO1,0.084
COC(=O)[C@@H]1C[C@@H]([C@](C)(C(F)F)[C@@H]2CC[C@@H](N)[C@@H](F)O2)CO1,0.000